Calculated acidities (gas phase, 298.15 K, machine-learned potential, ±0.6 kcal/mol)

COc1ccc2cccc(N)c2c1:

ion formed: atom, deprotonation enthalpy (kcal/mol)
COc1ccc2cccc([NH-])c2c1: N, 359.6

COc1ccc2cccc(O)c2c1:

COc1ccc2cccc([O-])c2c1: O, 342.9